## Proton affinities, calculated (isolated molecules, 298.15 K, ±0.02 eV)

### CN(C)C1CN1Cl

| ion formed | atom | proton affinity (eV) |
| --- | --- | --- |
| C[NH+](C)C1CN1Cl | N | 9.546 |

### Oc1cnccc1Br

| ion formed | atom | proton affinity (eV) |
| --- | --- | --- |
| Oc1c[nH+]ccc1Br | N | 9.544 |
| [OH2+]c1cnccc1Br | O | 7.339 |

### CS(=O)(=O)CSCBr

| ion formed | atom | proton affinity (eV) |
| --- | --- | --- |
| CS(=O)(=[OH+])CSCBr | O | 8.317 |
| CS(=O)(=O)C[SH+]CBr | S | 8.078 |

### O=Cc1cc(CO)on1

| ion formed | atom | proton affinity (eV) |
| --- | --- | --- |
| O=Cc1cc(CO)o[nH+]1 | N | 8.708 |
| OCc1cc(C=[OH+])no1 | O | 8.196 |
| O=Cc1cc(C[OH2+])on1 | O | 7.620 |

### COCCCS

| ion formed | atom | proton affinity (eV) |
| --- | --- | --- |
| C[OH+]CCCS | O | 8.921 |

### Nc1cc(C=O)n[nH]1

| ion formed | atom | proton affinity (eV) |
| --- | --- | --- |
| Nc1cc(C=O)[nH+][nH]1 | N | 9.351 |
| Nc1cc(C=[OH+])n[nH]1 | O | 8.904 |
| [NH3+]c1cc(C=O)n[nH]1 | N | 8.294 |

### N#CC(C=O)CCF

| ion formed | atom | proton affinity (eV) |
| --- | --- | --- |
| [NH+]#CC(C=O)CCF | N | 8.150 |
| N#CC(C=[OH+])CCF | O | 7.743 |

### NC(=O)C(Cl)Cl

| ion formed | atom | proton affinity (eV) |
| --- | --- | --- |
| NC(=[OH+])C(Cl)Cl | O | 8.499 |

### C#Cc1ccc(F)cn1

| ion formed | atom | proton affinity (eV) |
| --- | --- | --- |
| C#Cc1ccc(F)c[nH+]1 | N | 9.382 |

### NC1CC(=O)N(N)C1

| ion formed | atom | proton affinity (eV) |
| --- | --- | --- |
| NC1CC(=[OH+])N(N)C1 | O | 9.552 |
| NN1CC([NH3+])CC1=O | N | 9.228 |
| NC1CC(=O)N([NH3+])C1 | N | 9.123 |

### O=C(O)CC(O)C(O)F

| ion formed | atom | proton affinity (eV) |
| --- | --- | --- |
| OC(=[OH+])CC(O)C(O)F | O | 8.796 |

### O=CCOB(O)O

| ion formed | atom | proton affinity (eV) |
| --- | --- | --- |
| OB(O)OCC=[OH+] | O | 8.335 |
| O=CC[OH+]B(O)O | O | 8.258 |
| O=CCOB(O)[OH2+] | O | 7.983 |